**Computed conformers of O=C(Cc1ccc(Cl)cc1)NCc1ccco1 (isolated molecules, atoms numbered as in the SMILES, hydrogens last, ±0.4 kJ/mol)**

{"conformer": "1", "shape": "O1-C2-C3-C4 112°; C2-C3-C4-C5 -51°; O1-C2-N11-C12 -22°; C2-N11-C12-C13 -77°; N11-C12-C13-C14 107°", "delta_e_kj_per_mol": 0.00}
{"conformer": "2", "shape": "O1-C2-C3-C4 166°; C2-C3-C4-C5 -83°; O1-C2-N11-C12 -8°; C2-N11-C12-C13 -89°; N11-C12-C13-C14 101°", "delta_e_kj_per_mol": 0.54}
{"conformer": "3", "shape": "O1-C2-C3-C4 -160°; C2-C3-C4-C5 -100°; O1-C2-N11-C12 9°; C2-N11-C12-C13 90°; N11-C12-C13-C14 -103°", "delta_e_kj_per_mol": 0.59}
{"conformer": "4", "shape": "O1-C2-C3-C4 -100°; C2-C3-C4-C5 65°; O1-C2-N11-C12 14°; C2-N11-C12-C13 94°; N11-C12-C13-C14 -8°", "delta_e_kj_per_mol": 2.94}
{"conformer": "5", "shape": "O1-C2-C3-C4 -175°; C2-C3-C4-C5 -90°; O1-C2-N11-C12 -3°; C2-N11-C12-C13 177°; N11-C12-C13-C14 -119°", "delta_e_kj_per_mol": 3.14}